## Enthalpies of isomers (computed, isolated molecules, 298.15 K)

### C11H17N2P (±0.2 kcal/mol)

| isomer | ΔH relative to the lowest isomer listed (kcal/mol) |
| --- | --- |
| CN(/C=C/c1ccncc1)CP(C)C | 0.0 |
| CN(/C=C\c1ccncc1)CP(C)C | 4.5 |

### C4H12N2OS (±0.4 kcal/mol)

| isomer | ΔH relative to the lowest isomer listed (kcal/mol) |
| --- | --- |
| CSC[C@@](N)(O)CN | 0.0 |
| CS[C@@](N)(O)CCN | 2.5 |
| C[S@@](=O)C[C@@H](N)CN | 20.5 |

### C15H21N (±0.3 kcal/mol)

| isomer | ΔH relative to the lowest isomer listed (kcal/mol) |
| --- | --- |
| CC(C)(C)[C@@H]1C=CCC[C@H]1c1ccncc1 | 0.0 |
| CC(C)(C)[C@@H]1C=CCC[C@@H]1c1ccncc1 | 2.0 |

### C10H19F3N4O5Si (±0.3 kcal/mol)

| isomer | ΔH relative to the lowest isomer listed (kcal/mol) |
| --- | --- |
| C[Si](C)(CN)N(C(=O)O)[C@@]1(OC(F)(F)F)OCC[C@H]1NC(N)=O | 0.0 |
| C[Si](C)(CN)N(C(=O)O)[C@@]1(OC(F)(F)F)OCC[C@@H]1NC(N)=O | 0.9 |

### C3H6O2 (±0.15 kcal/mol)

| isomer | ΔH relative to the lowest isomer listed (kcal/mol) |
| --- | --- |
| C/C(O)=C/O | 0.0 |
| C/C(O)=C\O | 4.5 |

### C14H18O2 (±0.3 kcal/mol)

| isomer | ΔH relative to the lowest isomer listed (kcal/mol) |
| --- | --- |
| CC(C)(C)[C@@H](O)/C=C\C(=O)c1ccccc1 | 0.0 |
| CC(C)(C)[C@@H](O)/C=C/C(=O)c1ccccc1 | 0.2 |